**Bonds broken and formed, calculated (gas phase, 298.15 K, bond dissociation enthalpies in kcal/mol, ±0.5 kcal/mol)**

O=CCc1cccs1 + chlorine, ClCl -> O=CCc1sccc1Cl + hydrogen chloride, Cl
Broken: C-H in O=CCc1cccs1 115.4, Cl-Cl in chlorine, ClCl 57.8
Formed: C-Cl in O=CCc1sccc1Cl 98.8, H-Cl in hydrogen chloride, Cl 103.0
ΔH = 173.2 - 201.8 = -28.6 kcal/mol